Calculated positions (Å), a relaxed molecule. Atoms in the order of the SMILES, hydrogens last

CC#CCC[C@@H](Br)c1ccc(C)cc1

atom  x (Å)   y (Å)   z (Å)
C1    1.588   -4.367  0.260
C2    0.687   -3.393  -0.350
C3    -0.069  -2.597  -0.851
C4    -0.951  -1.607  -1.470
C5    -0.195  -0.639  -2.388
C6    0.883   0.118   -1.631
Br7   1.863   1.247   -2.913
C8    0.360   0.947   -0.498
C9    -0.559  1.975   -0.706
C10   -1.072  2.689   0.367
C11   -0.686  2.398   1.677
C12   -1.264  3.158   2.838
C13   0.236   1.374   1.878
C14   0.753   0.656   0.805
H15   2.618   -4.186  -0.044
H16   1.539   -4.311  1.346
H17   1.321   -5.379  -0.040
H18   -1.464  -1.043  -0.689
H19   -1.719  -2.118  -2.051
H20   0.267   -1.192  -3.207
H21   -0.902  0.069   -2.822
H22   1.636   -0.574  -1.265
H23   -0.856  2.233   -1.714
H24   -1.776  3.491   0.187
H25   -2.157  2.661   3.220
H26   -0.549  3.227   3.655
H27   -1.547  4.167   2.544
H28   0.556   1.136   2.884
H29   1.464   -0.141  0.981

C6 [C@@H]: H22, Br7, C8 clockwise seen from C5